Heats of reaction, calculated (isolated molecules, 298.15 K, ±2 to 4 kJ/mol)

{"reaction": "O=C(Cc1cccs1)c1ccccc1 + methanol (CO) → COC(O)(Cc1cccs1)c1ccccc1", "type": "addition of methanol to the carbonyl group", "heat_of_reaction_kj_per_mol": -39.9, "delta_g_kj_per_mol": 14.5}
{"reaction": "O=C(Cc1cccs1)c1ccccc1 + methylamine (CN) → CN=C(Cc1cccs1)c1ccccc1 + water (O)", "type": "imine formation with methylamine", "heat_of_reaction_kj_per_mol": -3.3, "delta_g_kj_per_mol": 2.3}
{"reaction": "O=C(Cc1cccs1)c1ccccc1 + hydrogen ([H][H]) → OC(Cc1cccs1)c1ccccc1", "type": "hydrogenation of the C=O bond", "heat_of_reaction_kj_per_mol": -61.0, "delta_g_kj_per_mol": -25.3}
{"reaction": "O=C(Cc1cccs1)c1ccccc1 + nitric acid (O[N+](=O)[O-]) → O=C(Cc1cccs1)c1ccccc1[N+](=O)[O-] + water (O)", "type": "nitration of the aromatic ring with nitric acid", "heat_of_reaction_kj_per_mol": -111.9, "delta_g_kj_per_mol": -103.2}
{"reaction": "O=C(Cc1ccncc1)Oc1ccccc1 + chlorine (ClCl) → O=C(Oc1ccccc1)C(Cl)c1ccncc1 + hydrogen chloride (Cl)", "type": "chlorination of a saturated carbon", "heat_of_reaction_kj_per_mol": -102.4, "delta_g_kj_per_mol": -99.9}
{"reaction": "O=C(Cc1ccncc1)Oc1ccccc1 + chlorine (ClCl) → O=C(Cc1ccnc(Cl)c1)Oc1ccccc1 + hydrogen chloride (Cl)", "type": "chlorination of the aromatic ring", "heat_of_reaction_kj_per_mol": -128.5, "delta_g_kj_per_mol": -125.3}
{"reaction": "O=C(Cc1ccncc1)Oc1ccccc1 + nitric acid (O[N+](=O)[O-]) → O=C(Cc1ccncc1)Oc1ccc([N+](=O)[O-])cc1 + water (O)", "type": "nitration of the aromatic ring with nitric acid", "heat_of_reaction_kj_per_mol": -124.8, "delta_g_kj_per_mol": -118.5}
{"reaction": "O=C(Cc1ccncc1)Oc1ccccc1 + chlorine (ClCl) → O=C(Cc1ccncc1Cl)Oc1ccccc1 + hydrogen chloride (Cl)", "type": "chlorination of the aromatic ring", "heat_of_reaction_kj_per_mol": -122.7, "delta_g_kj_per_mol": -119.5}
{"reaction": "O=C(Cl)CC1CC1 + hydrogen ([H][H]) → CCCCC(=O)Cl", "type": "opening of the three-membered ring with hydrogen", "heat_of_reaction_kj_per_mol": -153.4, "delta_g_kj_per_mol": -120.2}
{"reaction": "O=C(Cl)CC1CC1 + methane (C) → acetyl chloride (CC(=O)Cl) + methylcyclopropane (CC1CC1)", "type": "exchange of groups with methane", "heat_of_reaction_kj_per_mol": 11.7, "delta_g_kj_per_mol": 3.5}
{"reaction": "O=C(Cl)CC1CC1 + water (O) → carboxymethylcyclopropane (O=C(O)CC1CC1) + hydrogen chloride (Cl)", "type": "hydrolysis of the acyl chloride", "heat_of_reaction_kj_per_mol": -37.1, "delta_g_kj_per_mol": -33.7}
{"reaction": "O=C(Cl)CC1CC1 + methane (C) → ethylcyclopropane (CCC1CC1) + O=CCl", "type": "exchange of groups with methane", "heat_of_reaction_kj_per_mol": 46.6, "delta_g_kj_per_mol": 39.4}
{"reaction": "O=C(Cl)CC1CCC1 + chlorine (ClCl) → O=C(Cl)CC1CCC1Cl + hydrogen chloride (Cl)", "type": "chlorination of a saturated carbon", "heat_of_reaction_kj_per_mol": -134.3, "delta_g_kj_per_mol": -132.0}
{"reaction": "O=C(Cl)CC1CCC1 + methane (C) → acetyl chloride (CC(=O)Cl) + methylcyclobutane (CC1CCC1)", "type": "exchange of groups with methane", "heat_of_reaction_kj_per_mol": 13.8, "delta_g_kj_per_mol": 4.9}
{"reaction": "O=C(Cl)CC1CCC1 + chlorine (ClCl) → O=C(Cl)CC1CC(Cl)C1 + hydrogen chloride (Cl)", "type": "chlorination of a saturated carbon", "heat_of_reaction_kj_per_mol": -132.6, "delta_g_kj_per_mol": -130.1}
{"reaction": "O=C(Cl)CC1CCC1 + water (O) → carboxymethylcyclobutane (O=C(O)CC1CCC1) + hydrogen chloride (Cl)", "type": "hydrolysis of the acyl chloride", "heat_of_reaction_kj_per_mol": -37.4, "delta_g_kj_per_mol": -34.0}